# Bonds broken and formed, computed (gas phase, 298.15 K, bond dissociation enthalpies in kJ/mol, ±2 kJ/mol)

O=[N+]([O-])c1nc(C2CC2)co1 + chloromethane (CCl) → nitromethane (C[N+](=O)[O-]) + Clc1nc(C2CC2)co1: ΔH -19 kJ/mol
  broken: N-C in O=[N+]([O-])c1nc(C2CC2)co1 288, C-Cl in chloromethane (CCl) 350
  formed: N-C in nitromethane (C[N+](=O)[O-]) 253, C-Cl in Clc1nc(C2CC2)co1 404

O=CC(C=CCF)CC(=O)O + ammonia (N) → NC(C=O)CC(=O)O + C=CCF: ΔH 40 kJ/mol
  broken: C-C in O=CC(C=CCF)CC(=O)O 386, N-H in ammonia (N) 449
  formed: C-N in NC(C=O)CC(=O)O 328, C-H in C=CCF 467